## Computed proton affinities (gas phase, 298.15 K, machine-learned potential, ±0.02 eV)

### CN(C)CSCCF

ion formed      atom  proton affinity (eV)
C[NH+](C)CSCCF  N     10.121

### CN(C)CSCCN

ion formed      atom  proton affinity (eV)
C[NH+](C)CSCCN  N     10.491

### CN(C)CSCCl

ion formed      atom  proton affinity (eV)
C[NH+](C)CSCCl  N     9.830

### CN(C)CSCF

ion formed     atom  proton affinity (eV)
C[NH+](C)CSCF  N     9.838